Calculated effects of one substituent (gas phase, 298.15 K, from a machine-learned potential, ±0.02 eV)

Bond dissociation enthalpy:

| substituent | molecule | product | bond dissociation enthalpy (eV) |
| --- | --- | --- | --- |
| 4-nitrophenyl | C[Si](C)(C)C(Cl)Cc1ccc([N+](=O)[O-])cc1 | C[Si](C)(C)C(Cl)[CH]c1ccc([N+](=O)[O-])cc1 + [H] | 3.715 |
| 4-aminophenyl | C[Si](C)(C)C(Cl)Cc1ccc(N)cc1 | C[Si](C)(C)C(Cl)[CH]c1ccc(N)cc1 + [H] | 3.724 |
| 4-chlorophenyl | C[Si](C)(C)C(Cl)Cc1ccc(Cl)cc1 | C[Si](C)(C)C(Cl)[CH]c1ccc(Cl)cc1 + [H] | 3.739 |
| 4-(trifluoromethyl)phenyl | C[Si](C)(C)C(Cl)Cc1ccc(C(F)(F)F)cc1 | C[Si](C)(C)C(Cl)[CH]c1ccc(C(F)(F)F)cc1 + [H] | 3.741 |
| carbamoyl | C[Si](C)(C)C(Cl)CC(N)=O | C[Si](C)(C)C(Cl)[CH]C(N)=O + [H] | 3.997 |
| methyl | CCC(Cl)[Si](C)(C)C | C[CH]C(Cl)[Si](C)(C)C + [H] | 4.189 |
| chloromethyl | C[Si](C)(C)C(Cl)CCCl | C[Si](C)(C)C(Cl)[CH]CCl + [H] | 4.205 |
| H | CC(Cl)[Si](C)(C)C | [CH2]C(Cl)[Si](C)(C)C + [H] | 4.322 |

| substituent | molecule | product | bond dissociation enthalpy (eV) |
| --- | --- | --- | --- |
| dimethylamino | CN(C)c1ccc(C=O)cc1 | CN(C)c1[c]cc(C=O)cc1 + [H] | 4.825 |
| acetyl | CC(=O)c1ccc(C=O)cc1 | CC(=O)c1[c]cc(C=O)cc1 + [H] | 4.856 |
| isopropyl | CC(C)c1ccc(C=O)cc1 | CC(C)c1[c]cc(C=O)cc1 + [H] | 4.858 |
| formyl | O=Cc1ccc(C=O)cc1 | O=Cc1[c]cc(C=O)cc1 + [H] | 4.922 |
| methoxycarbonyl | COC(=O)c1ccc(C=O)cc1 | COC(=O)c1[c]cc(C=O)cc1 + [H] | 4.938 |
| bromo | O=Cc1ccc(Br)cc1 | O=Cc1c[c]c(Br)cc1 + [H] | 4.952 |
| fluoro | O=Cc1ccc(F)cc1 | O=Cc1c[c]c(F)cc1 + [H] | 5.014 |
| nitro | O=Cc1ccc([N+](=O)[O-])cc1 | O=Cc1c[c]c([N+](=O)[O-])cc1 + [H] | 5.018 |

Deprotonation enthalpy:

| substituent | molecule | product | deprotonation enthalpy (eV) |
| --- | --- | --- | --- |
| nitro | NC(C(=O)OCO)[N+](=O)[O-] | N[C-](C(=O)OCO)[N+](=O)[O-] | 14.523 |
| methoxycarbonyl | COC(=O)C(N)C(=O)OCO | COC(=O)[C-](N)C(=O)OCO | 14.890 |
| trifluoromethyl | NC(C(=O)OCO)C(F)(F)F | N[C-](C(=O)OCO)C(F)(F)F | 15.069 |
| acetamido | CC(=O)NC(N)C(=O)OCO | CC(=O)N[C-](N)C(=O)OCO | 15.342 |
| chloro | NC(Cl)C(=O)OCO | N[C-](Cl)C(=O)OCO | 15.559 |
| isopropyl | CC(C)C(N)C(=O)OCO | CC(C)[C-](N)C(=O)OCO | 15.686 |
| methyl | CC(N)C(=O)OCO | C[C-](N)C(=O)OCO | 15.732 |
| hydroxy | NC(O)C(=O)OCO | N[C-](O)C(=O)OCO | 15.770 |